## Calculated bond dissociation enthalpies (isolated molecules, 298.15 K, from a machine-learned potential, ±2 kJ/mol)

### CC(=O)C1CC(O)CCC1=O

bond	radicals formed	bond dissociation enthalpy (kJ/mol)
C-C	C[C]=O + O=C1[CH]CC(O)CC1	318
C-C	[CH3] + O=[C]C1CC(O)CCC1=O	365
C-H	CC(=O)[C]1CC(O)CCC1=O + [H]	372
C-H	CC(=O)C1CC(O)C[CH]C1=O + [H]	379
C-H	CC(=O)C1C[C](O)CCC1=O + [H]	395
C-H	[CH2]C(=O)C1CC(O)CCC1=O + [H]	400
C-O	CC(=O)C1C[CH]CCC1=O + [OH]	407
C-H	CC(=O)C1[CH]C(O)CCC1=O + [H]	411
C-H	CC(=O)C1CC(O)[CH]CC1=O + [H]	421
O-H	CC(=O)C1CC([O])CCC1=O + [H]	451

### CC(=O)C1CC(S)CCC1=O

bond	radicals formed	bond dissociation enthalpy (kJ/mol)
C-C	C[C]=O + O=C1[CH]CC(S)CC1	311
C-S	CC(=O)C1C[CH]CCC1=O + [SH]	312
C-C	[CH3] + O=[C]C1CC(S)CCC1=O	358
S-H	CC(=O)C1CC([S])CCC1=O + [H]	368
C-H	CC(=O)[C]1CC(S)CCC1=O + [H]	371
C-H	CC(=O)C1CC(S)C[CH]C1=O + [H]	380
C-H	CC(=O)C1C[C](S)CCC1=O + [H]	391
C-H	[CH2]C(=O)C1CC(S)CCC1=O + [H]	402
C-H	CC(=O)C1[CH]C(S)CCC1=O + [H]	407
C-H	CC(=O)C1CC(S)[CH]CC1=O + [H]	413

### CC(=O)C1CC([N+](=O)[O-])CCC1=O

bond	radicals formed	bond dissociation enthalpy (kJ/mol)
C-N	CC(=O)C1C[CH]CCC1=O + O=[N+][O-]	257
C-C	C[C]=O + O=C1[CH]CC([N+](=O)[O-])CC1	310
C-C	[CH3] + O=[C]C1CC([N+](=O)[O-])CCC1=O	365
C-H	CC(=O)[C]1CC([N+](=O)[O-])CCC1=O + [H]	371
C-H	CC(=O)C1CC([N+](=O)[O-])C[CH]C1=O + [H]	381
C-H	CC(=O)C1C[C]([N+](=O)[O-])CCC1=O + [H]	389
C-H	[CH2]C(=O)C1CC([N+](=O)[O-])CCC1=O + [H]	402
C-H	CC(=O)C1CC([N+](=O)[O-])[CH]CC1=O + [H]	414
C-H	CC(=O)C1[CH]C([N+](=O)[O-])CCC1=O + [H]	415

### CC(=O)C1CC(c2ccccc2)CCC1=O

bond	radicals formed	bond dissociation enthalpy (kJ/mol)
C-C	C[C]=O + O=C1[CH]CC(c2ccccc2)CC1	310
C-C	[CH3] + O=[C]C1CC(c2ccccc2)CCC1=O	356
C-H	CC(=O)[C]1CC(c2ccccc2)CCC1=O + [H]	368
C-H	CC(=O)C1C[C](c2ccccc2)CCC1=O + [H]	371
C-H	CC(=O)C1CC(c2ccccc2)C[CH]C1=O + [H]	379
C-H	[CH2]C(=O)C1CC(c2ccccc2)CCC1=O + [H]	404
C-H	CC(=O)C1[CH]C(c2ccccc2)CCC1=O + [H]	410
C-H	CC(=O)C1CC(c2ccccc2)[CH]CC1=O + [H]	414
C-C	CC(=O)C1C[CH]CCC1=O + [c]1ccccc1	427
C-H	CC(=O)C1CC(c2[c]cccc2)CCC1=O + [H]	467
C-H	CC(=O)C1CC(c2c[c]ccc2)CCC1=O + [H]	471
C-H	CC(=O)C1CC(c2cc[c]cc2)CCC1=O + [H]	473

### CC(=O)C1CCC(=O)C(Br)C1

bond	radicals formed	bond dissociation enthalpy (kJ/mol)
C-Br	CC(=O)C1C[CH]C(=O)CC1 + [Br]	263
C-C	C[C]=O + O=C1CC[CH]CC1Br	345
C-C	[CH3] + O=[C]C1CCC(=O)C(Br)C1	355
C-H	CC(=O)[C]1CCC(=O)C(Br)C1 + [H]	376
C-H	CC(=O)C1CCC(=O)[C](Br)C1 + [H]	377
C-H	CC(=O)C1C[CH]C(=O)C(Br)C1 + [H]	382
C-H	CC(=O)C1[CH]C(Br)C(=O)CC1 + [H]	397
C-H	[CH2]C(=O)C1CCC(=O)C(Br)C1 + [H]	402
C-H	CC(=O)C1[CH]CC(=O)C(Br)C1 + [H]	415

### CC(=O)C1CCC(=O)C(C(N)=O)C1

bond	radicals formed	bond dissociation enthalpy (kJ/mol)
C-C	CC(=O)C1C[CH]C(=O)CC1 + N[C]=O	341
C-C	C[C]=O + NC(=O)C1C[CH]CCC1=O	347
C-C	[CH3] + NC(=O)C1CC([C]=O)CCC1=O	356
C-H	CC(=O)C1CCC(=O)[C](C(N)=O)C1 + [H]	365
C-H	CC(=O)C1C[CH]C(=O)C(C(N)=O)C1 + [H]	371
C-H	CC(=O)[C]1CCC(=O)C(C(N)=O)C1 + [H]	378
C-H	[CH2]C(=O)C1CCC(=O)C(C(N)=O)C1 + [H]	405
C-H	CC(=O)C1[CH]CC(=O)C(C(N)=O)C1 + [H]	416
C-H	CC(=O)C1[CH]C(C(N)=O)C(=O)CC1 + [H]	419
C-N	CC(=O)C1CCC(=O)C([C]=O)C1 + [NH2]	430
N-H	CC(=O)C1CCC(=O)C(C([NH])=O)C1 + [H]	478

### CC(=O)C1CCC(=O)C(C2CC2)C1

bond	radicals formed	bond dissociation enthalpy (kJ/mol)
C-C	C[C]=O + O=C1CC[CH]CC1C1CC1	342
C-C	[CH3] + O=[C]C1CCC(=O)C(C2CC2)C1	350
C-H	CC(=O)C1CCC(=O)[C](C2CC2)C1 + [H]	358
C-H	CC(=O)[C]1CCC(=O)C(C2CC2)C1 + [H]	372
C-C	CC(=O)C1C[CH]C(=O)CC1 + [CH]1CC1	380
C-H	CC(=O)C1C[CH]C(=O)C(C2CC2)C1 + [H]	383
C-H	[CH2]C(=O)C1CCC(=O)C(C2CC2)C1 + [H]	401
C-H	CC(=O)C1[CH]CC(=O)C(C2CC2)C1 + [H]	409
C-H	CC(=O)C1[CH]C(C2CC2)C(=O)CC1 + [H]	410
C-H	CC(=O)C1CCC(=O)C([C]2CC2)C1 + [H]	444
C-H	CC(=O)C1CCC(=O)C(C2[CH]C2)C1 + [H]	456

### CC(=O)C1CCC(=O)C(C=O)C1

bond	radicals formed	bond dissociation enthalpy (kJ/mol)
C-C	CC(=O)C1C[CH]C(=O)CC1 + [CH]=O	314
C-C	C[C]=O + O=CC1C[CH]CCC1=O	345
C-C	[CH3] + O=[C]C1CCC(=O)C(C=O)C1	355
C-H	CC(=O)C1CCC(=O)[C](C=O)C1 + [H]	357
C-H	CC(=O)C1C[CH]C(=O)C(C=O)C1 + [H]	373
C-H	CC(=O)[C]1CCC(=O)C(C=O)C1 + [H]	377
C-H	CC(=O)C1CCC(=O)C([C]=O)C1 + [H]	380
C-H	[CH2]C(=O)C1CCC(=O)C(C=O)C1 + [H]	401
C-H	CC(=O)C1[CH]C(C=O)C(=O)CC1 + [H]	413
C-H	CC(=O)C1[CH]CC(=O)C(C=O)C1 + [H]	416